A relaxed molecule: calculated positions (bohr); atoms in no particular order

atom x y z
C1 2.357 -3.452 -0.738
H2 -2.820 -1.629 -1.485
H3 -2.543 1.845 -2.968
H4 -0.175 4.163 -3.303
H5 3.488 -5.148 -1.025
H6 0.077 -4.922 2.244
C7 -1.138 0.344 1.634
H8 -2.664 4.615 -1.095
H9 2.898 4.817 -0.124
H10 2.964 2.868 2.588
H11 1.706 -0.506 -2.685
N12 0.169 1.977 -0.057
C13 -1.405 3.218 -1.952
H14 -0.999 -5.717 -0.795
Cl15 -3.752 1.996 3.302
O16 2.186 -2.217 -3.101
H17 3.378 -2.260 0.612
C18 -2.164 -2.047 0.418
H19 0.129 -0.126 3.181
C20 1.731 3.830 1.252
H21 0.583 5.215 2.275
H22 -3.799 -2.684 1.486
C23 -0.212 -4.184 0.334

SMILES: CN(C)[C@@H](Cl)CCCO